**Conformers (computed, gas phase, atoms numbered as in the SMILES, hydrogens last, from a machine-learned potential, ±0.1 kcal/mol)**

CC[N@]1C[C@@H]1C1CCC1:

{"conformer": "1", "shape": "C1-C2-N3-C4 -88°; C4-C5-C6-C7 -152°", "energy_above_the_lowest_kcal_per_mol": 0.00}
{"conformer": "2", "shape": "C1-C2-N3-C4 159°; C4-C5-C6-C7 -163°", "energy_above_the_lowest_kcal_per_mol": 0.07}
{"conformer": "3", "shape": "C1-C2-N3-C4 -90°; C4-C5-C6-C7 107°", "energy_above_the_lowest_kcal_per_mol": 0.89}
{"conformer": "4", "shape": "C1-C2-N3-C4 -90°; C4-C5-C6-C7 107°", "energy_above_the_lowest_kcal_per_mol": 1.09}
{"conformer": "5", "shape": "C1-C2-N3-C4 163°; C4-C5-C6-C7 111°", "energy_above_the_lowest_kcal_per_mol": 1.30}

F[C@H]1CC[C@@H]1F:

{"conformer": "1", "shape": "differs in other angles", "energy_above_the_lowest_kcal_per_mol": 0.00}
{"conformer": "2", "shape": "differs in other angles", "energy_above_the_lowest_kcal_per_mol": 4.22}

12
F[C@H]1CC[C@@H]1F conformer 1, 0.00 kcal/mol
F -1.518 -1.272 -1.079
C -0.787 -0.193 -0.651
C -0.696 0.055 0.858
C 0.764 0.514 0.613
C 0.725 -0.318 -0.673
F 1.386 0.171 -1.772
H -1.113 0.690 -1.201
H -0.732 -0.890 1.395
H -1.393 0.760 1.297
H 0.815 1.573 0.372
H 1.516 0.263 1.353
H 1.033 -1.351 -0.512

12
F[C@H]1CC[C@@H]1F conformer 2, 4.22 kcal/mol
F 1.303 1.535 -0.520
C 0.079 1.059 -0.086
C -0.451 -0.050 -1.008
C 0.072 -1.103 0.001
C 0.276 0.021 1.028
F -0.774 0.081 1.928
H -0.562 1.905 0.148
H -1.536 -0.034 -1.080
H -0.018 -0.053 -2.004
H -0.617 -1.881 0.314
H 1.016 -1.550 -0.301
H 1.211 0.071 1.580

C=C[C@H]1CC[C@@H](C(=O)O)[C@@H](N)C1:

{"conformer": "1", "shape": "C1-C2-C3-C4 120°; C5-C6-C7-O8 -23°; C6-C7-O9-H22 -5°; C6-C10-N11-H24 167°; C2 on C3 equatorial; C7 on C6 axial; N11 on C10 equatorial; hydrogen bond O9-H···N11 1.74 Å", "energy_above_the_lowest_kcal_per_mol": 0.00}
{"conformer": "2", "shape": "C1-C2-C3-C4 -3°; C5-C6-C7-O8 -24°; C6-C7-O9-H22 -4°; C6-C10-N11-H24 -74°; C2 on C3 equatorial; C7 on C6 axial; N11 on C10 equatorial; hydrogen bond O9-H···N11 1.74 Å", "energy_above_the_lowest_kcal_per_mol": 0.59}
{"conformer": "3", "shape": "C1-C2-C3-C4 118°; C5-C6-C7-O8 121°; C6-C7-O9-H22 -180°; C6-C10-N11-H24 60°; C2 on C3 equatorial; C7 on C6 axial; N11 on C10 equatorial", "energy_above_the_lowest_kcal_per_mol": 2.58}
{"conformer": "4", "shape": "C1-C2-C3-C4 120°; C5-C6-C7-O8 127°; C6-C7-O9-H22 -179°; C6-C10-N11-H24 169°; C2 on C3 axial; C7 on C6 equatorial; N11 on C10 axial; hydrogen bond N11-H···O8 2.25 Å", "energy_above_the_lowest_kcal_per_mol": 3.57}
{"conformer": "5", "shape": "C1-C2-C3-C4 -3°; C5-C6-C7-O8 51°; C6-C7-O9-H22 -178°; C6-C10-N11-H24 -61°; C2 on C3 equatorial; C7 on C6 axial; N11 on C10 equatorial", "energy_above_the_lowest_kcal_per_mol": 3.78}

COCOC(=S)CC(F)F:

{"conformer": "1", "shape": "C1-O2-C3-O4 71°; O2-C3-O4-C5 -174°; C3-O4-C5-S6 -3°; O4-C5-C7-C8 -101°; C5-C7-C8-F9 62°", "energy_above_the_lowest_kcal_per_mol": 0.00}
{"conformer": "2", "shape": "C1-O2-C3-O4 -72°; O2-C3-O4-C5 -180°; C3-O4-C5-S6 0°; O4-C5-C7-C8 -116°; C5-C7-C8-F9 65°", "energy_above_the_lowest_kcal_per_mol": 0.38}
{"conformer": "3", "shape": "C1-O2-C3-O4 -66°; O2-C3-O4-C5 -77°; C3-O4-C5-S6 -6°; O4-C5-C7-C8 -103°; C5-C7-C8-F9 63°", "energy_above_the_lowest_kcal_per_mol": 0.45}
{"conformer": "4", "shape": "C1-O2-C3-O4 73°; O2-C3-O4-C5 180°; C3-O4-C5-S6 1°; O4-C5-C7-C8 57°; C5-C7-C8-F9 65°", "energy_above_the_lowest_kcal_per_mol": 0.74}
{"conformer": "5", "shape": "C1-O2-C3-O4 71°; O2-C3-O4-C5 -178°; C3-O4-C5-S6 -4°; O4-C5-C7-C8 -79°; C5-C7-C8-F9 -58°", "energy_above_the_lowest_kcal_per_mol": 1.79}

18
COCOC(=S)CC(F)F conformer 1, 0.00 kcal/mol
C 1.670 1.298 1.912
O 1.258 0.015 2.367
C 0.044 -0.358 1.866
O 0.222 -0.651 0.457
C -0.853 -0.921 -0.264
S -2.385 -1.020 0.291
C -0.488 -1.082 -1.715
C -0.837 0.175 -2.478
F -0.121 1.224 -1.993
F -0.492 0.022 -3.780
H 1.837 1.295 0.836
H 2.597 1.528 2.426
H 0.917 2.049 2.161
H -0.284 -1.265 2.366
H -0.715 0.425 1.941
H -1.055 -1.904 -2.145
H 0.580 -1.262 -1.823
H -1.893 0.433 -2.425

18
COCOC(=S)CC(F)F conformer 2, 0.38 kcal/mol
C -3.098 0.062 0.707
O -2.288 -1.102 0.795
C -1.012 -0.837 1.202
O -0.329 -0.171 0.109
C 0.935 0.176 0.292
S 1.808 -0.066 1.650
C 1.495 0.827 -0.945
C 2.613 0.002 -1.534
F 2.124 -1.187 -1.972
F 3.121 0.648 -2.614
H -3.111 0.590 1.664
H -2.736 0.731 -0.072
H -4.100 -0.272 0.463
H -0.964 -0.173 2.069
H -0.500 -1.774 1.401
H 0.719 0.942 -1.699
H 1.901 1.802 -0.682
H 3.421 -0.198 -0.834

18
COCOC(=S)CC(F)F conformer 3, 0.45 kcal/mol
C -2.123 -1.299 -0.642
O -2.096 0.115 -0.797
C -1.079 0.550 -1.606
O 0.215 0.289 -1.024
C 0.643 1.085 -0.041
S -0.077 2.436 0.508
C 1.910 0.530 0.551
C 1.613 -0.152 1.866
F 0.784 -1.211 1.661
F 2.764 -0.642 2.390
H -1.239 -1.651 -0.111
H -2.183 -1.789 -1.617
H -3.011 -1.529 -0.065
H -1.198 1.620 -1.746
H -1.037 0.005 -2.550
H 2.609 1.339 0.745
H 2.357 -0.203 -0.119
H 1.148 0.506 2.597

18
COCOC(=S)CC(F)F conformer 4, 0.74 kcal/mol
C -0.320 2.678 1.220
O 0.123 1.528 1.927
C -0.555 0.392 1.583
O -0.109 -0.007 0.265
C -0.641 -1.105 -0.265
S -1.782 -2.039 0.424
C -0.028 -1.365 -1.614
C 1.476 -1.485 -1.532
F 1.812 -2.573 -0.793
F 1.975 -1.676 -2.780
H -0.075 2.604 0.161
H -1.400 2.801 1.335
H 0.191 3.529 1.654
H -0.302 -0.398 2.284
H -1.637 0.537 1.534
H -0.434 -2.279 -2.035
H -0.258 -0.527 -2.274
H 1.964 -0.617 -1.094